## Geometry, computed (gas phase, Å, at the energy minimum)

32
C11H19NO
C 1.334 2.533 -1.505
H 2.568 2.943 0.237
C 1.779 0.388 -0.402
C 1.167 1.355 0.617
C -0.265 -2.642 0.067
H -0.505 -0.861 -1.087
H 2.251 0.784 -2.491
H 2.065 3.114 -2.064
H -2.599 -0.334 0.149
H 1.621 1.206 1.599
H -0.142 -0.655 1.912
C -2.104 -0.663 1.079
C 1.525 2.711 0.017
H -1.949 -3.940 0.430
C -0.338 1.131 0.733
H -0.745 1.749 1.538
H 0.918 3.521 0.423
H 0.135 -3.211 -0.773
H 2.860 0.370 -0.256
H 0.351 2.888 -1.811
C -0.014 -1.165 -0.149
H 0.541 0.609 -2.169
C -0.621 -0.342 0.979
C -1.759 -2.889 0.217
H -2.257 -2.646 -0.735
H -2.552 -0.107 1.903
N -2.278 -2.089 1.322
H -0.838 1.445 -0.190
H 0.254 -2.958 0.973
C 1.469 1.018 -1.772
H -3.256 -2.298 1.467
O 1.385 -0.967 -0.256

Structure: C1C[C@H]2C[C@H]3CNCC[C@@H]3O[C@H]2C1

24
C8H11N3O2
C 1.099 -2.598 -0.325
C -0.699 1.914 -0.156
H 1.498 -2.616 0.687
C 0.029 0.926 -0.818
H -1.243 3.866 -0.213
C 1.291 -1.113 -2.280
N -1.030 3.093 -0.820
H 0.345 -1.118 -2.833
H -1.730 2.429 1.683
H 0.349 1.125 -1.830
H 1.745 -3.213 -0.945
H 0.097 -3.041 -0.311
H 0.034 -1.448 1.628
C 0.337 -0.297 -0.204
O -1.114 -0.871 3.584
H -0.386 3.359 -1.546
N -1.345 0.222 3.087
N 1.103 -1.248 -0.852
C -0.140 -0.529 1.097
C -0.858 0.473 1.719
H 1.903 -1.939 -2.630
H 1.821 -0.191 -2.512
C -1.155 1.694 1.143
O -1.952 1.122 3.648

Structure: CN(C)c1cc(N)cc([N+](=O)[O-])c1